# Calculated heats of reaction (isolated molecules, 298.15 K, ±0.8 kcal/mol)

reaction: heat of reaction (kcal/mol)
O=c1cc(Br)oc2ccccc12 + hydrogen chloride, Cl ⇌ O=c1cc(Cl)oc2ccccc12 + hydrogen bromide, Br: 0.4
O=c1cc(Br)oc2ccccc12 + nitric acid, O[N+](=O)[O-] ⇌ O=c1cc(Br)oc2cccc([N+](=O)[O-])c12 + water, O: -20.5
O=c1cc(Br)oc2ccccc12 + chlorine, ClCl ⇌ O=c1c(Cl)c(Br)oc2ccccc12 + hydrogen chloride, Cl: -24.4
O=c1cc(Br)oc2ccccc12 + chlorine, ClCl ⇌ O=c1cc(Br)oc2c(Cl)cccc12 + hydrogen chloride, Cl: -26.3
O=c1cc(Br)oc2ccccc12 + nitric acid, O[N+](=O)[O-] ⇌ O=c1cc(Br)oc2cc([N+](=O)[O-])ccc12 + water, O: -27.7
O=c1cc(C(F)F)oc2ccccc12 + methane, C ⇌ Cc1cc(=O)c2ccccc2o1 + FCF: -0.2
O=c1cc(C(F)F)oc2ccccc12 + chlorine, ClCl ⇌ O=c1cc(C(F)(F)Cl)oc2ccccc12 + hydrogen chloride, Cl: -28.2
O=c1cc(C(F)F)oc2ccccc12 + chlorine, ClCl ⇌ O=c1cc(C(F)F)oc2cc(Cl)ccc12 + hydrogen chloride, Cl: -28.5
O=c1cc(C(F)F)oc2ccccc12 + nitric acid, O[N+](=O)[O-] ⇌ O=c1cc(C(F)F)oc2cccc([N+](=O)[O-])c12 + water, O: -20.4
O=c1cc(C(F)F)oc2ccccc12 + chlorine, ClCl ⇌ O=c1cc(C(F)F)oc2c(Cl)cccc12 + hydrogen chloride, Cl: -26.5
O=c1cc(C(F)F)oc2ccccc12 + nitric acid, O[N+](=O)[O-] ⇌ O=c1cc(C(F)F)oc2c([N+](=O)[O-])cccc12 + water, O: -22.4
O=c1cc(C2CCC2)oc2ccccc12 + chlorine, ClCl ⇌ O=c1cc(C2CC(Cl)C2)oc2ccccc12 + hydrogen chloride, Cl: -31.6
O=c1cc(C2CCC2)oc2ccccc12 + hydrogen, [H][H] ⇌ CCCCc1cc(=O)c2ccccc2o1: -34.0
O=c1cc(C2CCC2)oc2ccccc12 + nitric acid, O[N+](=O)[O-] ⇌ O=c1cc(C2CCC2)oc2cc([N+](=O)[O-])ccc12 + water, O: -28.7
O=c1cc(C2CCC2)oc2ccccc12 + chlorine, ClCl ⇌ O=c1cc(C2CCC2Cl)oc2ccccc12 + hydrogen chloride, Cl: -31.6
O=c1cc(C2CCC2)oc2ccccc12 + nitric acid, O[N+](=O)[O-] ⇌ O=c1c([N+](=O)[O-])c(C2CCC2)oc2ccccc12 + water, O: -21.6
O=c1cc(C2CCC2)oc2ccccc12 + chlorine, ClCl ⇌ O=c1cc(C2CCC2)oc2cc(Cl)ccc12 + hydrogen chloride, Cl: -28.9
O=c1cc(C2CCC2)oc2ccccc12 + hydrogen, [H][H] ⇌ CCC(C)c1cc(=O)c2ccccc2o1: -35.4
O=c1cc(C2CCC2)oc2ccccc12 + chlorine, ClCl ⇌ O=c1cc(C2CCC2)oc2cccc(Cl)c12 + hydrogen chloride, Cl: -23.3
O=c1cc(C2CO2)oc2ccccc12 + chlorine, ClCl ⇌ O=c1cc(C2CO2)oc2cccc(Cl)c12 + hydrogen chloride, Cl: -23.1
O=c1cc(C2CO2)oc2ccccc12 + nitric acid, O[N+](=O)[O-] ⇌ O=c1cc(C2CO2)oc2cc([N+](=O)[O-])ccc12 + water, O: -28.3
O=c1cc(C2CO2)oc2ccccc12 + nitric acid, O[N+](=O)[O-] ⇌ O=c1cc(C2CO2)oc2ccc([N+](=O)[O-])cc12 + water, O: -28.8
O=c1cc(C2CO2)oc2ccccc12 + water, O ⇌ O=c1cc(C(O)CO)oc2ccccc12: -22.6
O=c1cc(C2CO2)oc2ccccc12 + chlorine, ClCl ⇌ O=c1cc(C2(Cl)CO2)oc2ccccc12 + hydrogen chloride, Cl: -28.1
O=c1cc(C2CO2)oc2ccccc12 + chlorine, ClCl ⇌ O=c1cc(C2CO2)oc2cc(Cl)ccc12 + hydrogen chloride, Cl: -28.7
O=c1cc(C2CO2)oc2ccccc12 + chlorine, ClCl ⇌ O=c1cc(C2OC2Cl)oc2ccccc12 + hydrogen chloride, Cl: -29.7
O=c1cc(Cl)oc2ccccc12 + chlorine, ClCl ⇌ O=c1cc(Cl)oc2ccc(Cl)cc12 + hydrogen chloride, Cl: -28.1
O=c1cc(Cl)oc2ccccc12 + chlorine, ClCl ⇌ O=c1cc(Cl)oc2c(Cl)cccc12 + hydrogen chloride, Cl: -26.3
O=c1cc(Cl)oc2ccccc12 + nitric acid, O[N+](=O)[O-] ⇌ O=c1c([N+](=O)[O-])c(Cl)oc2ccccc12 + water, O: -18.6
O=c1cc(Cl)oc2ccccc12 + nitric acid, O[N+](=O)[O-] ⇌ O=c1cc(Cl)oc2ccc([N+](=O)[O-])cc12 + water, O: -28.2
O=c1ccoc2ccccc12 + chlorine, ClCl ⇌ O=c1ccoc2cccc(Cl)c12 + hydrogen chloride, Cl: -23.2
O=c1ccoc2ccccc12 + nitric acid, O[N+](=O)[O-] ⇌ O=c1ccoc2cc([N+](=O)[O-])ccc12 + water, O: -28.2
O=c1ccoc2ccccc12 + nitric acid, O[N+](=O)[O-] ⇌ O=c1cc([N+](=O)[O-])oc2ccccc12 + water, O: -23.1
O=c1ccoc2ccccc12 + chlorine, ClCl ⇌ O=c1ccoc2c(Cl)cccc12 + hydrogen chloride, Cl: -26.7